**Molecules in contact, computed (gas phase, best geometry found, against the relaxed molecules far apart, machine-learned potential, ±0.1 kcal/mol)**

{"pair": "CC(=O)C1CC1 with formamide, NC=O", "interaction_energy_kcal_per_mol": -8.4, "closest_contact": "O···H 1.95 Å"}